Calculated isomers of C12H14 (gas phase, 298.15 K, from a machine-learned potential, ±0.2 kcal/mol):

isomer,ΔH relative to the lowest isomer listed (kcal/mol)
C#C[C@@H]1C=C[C@H](C2CCC2)C=C1,0.0
C#C[C@@H]1C=C[C@@H](C2CCC2)C=C1,0.0